Computed dissociation curves (isolated molecules, molecules kept rigid in the shapes that they have in contact, zero with the same shapes far apart, machine-learned potential, ±0.4 kJ/mol)

C#C[P@@H]C and COC, H···O:

distance (Å)  energy (kJ/mol)
1.71          -4
1.91          -13
2.11          -15
2.31          -14
2.51          -12
2.81          -9
3.11          -7
3.61          -4
4.11          -3
5.11          -1
6.11          -1
8.11          0

C=C/C=N/C#N and c1ccncc1, C···C:

distance (Å)  energy (kJ/mol)
3.06          -17
3.26          -27
3.46          -29
3.66          -28
3.86          -25
4.16          -20
4.46          -16
4.96          -10
5.46          -7
6.46          -4
7.46          -2
9.46          -1

C/C(Br)=C/CN and CCl, N···Cl:

distance (Å)  energy (kJ/mol)
3.06          -8
3.26          -15
3.46          -16
3.66          -15
3.86          -13
4.16          -10
4.46          -8
4.96          -5
5.46          -3
6.46          -1
7.46          -1
9.46          0

[SiH3]N1C=CCC1 and O=c1cc[nH]c(=O)[nH]1, Si···O:

distance (Å)  energy (kJ/mol)
2.92          -24
3.12          -35
3.32          -38
3.52          -36
3.72          -32
4.02          -26
4.32          -20
4.82          -12
5.32          -7
6.32          -3
7.32          -1
9.32          0

O=[N+]([O-])/C=C/S and C1CO1, S···O:

distance (Å)  energy (kJ/mol)
2.94          -15
3.14          -25
3.34          -27
3.54          -26
3.74          -23
4.04          -18
4.34          -14
4.84          -9
5.34          -6
6.34          -2
7.34          -1
9.34          0

NCCC(=O)S and c1ccccc1, S···C:

distance (Å)  energy (kJ/mol)
3.48          -15
3.68          -23
3.88          -25
4.08          -24
4.28          -21
4.58          -17
4.88          -13
5.38          -8
5.88          -5
6.88          -2
7.88          -1
9.88          0